Proton affinities (calculated, gas phase, 298.15 K, from a machine-learned potential, ±3 kJ/mol)

**CC(C)c1cccc2cc(C=O)[nH]c12**

ion formed,atom,proton affinity (kJ/mol)
CC(C)c1cccc2cc(C=[OH+])[nH]c12,O,886

**CC(C)c1cccc2cc(S(C)(=O)=O)[nH]c12**

ion formed,atom,proton affinity (kJ/mol)
CC(C)c1cccc2cc(S(C)(=O)=[OH+])[nH]c12,O,832